## Reaction energies, calculated (gas phase, 298.15 K, machine-learned potential, ±0.7 kcal/mol)

reaction: ΔH (kcal/mol) | ΔG (kcal/mol)
- CC(=O)OC1CCN(N(C)C)C(=O)C1 + chlorine, ClCl → CC(=O)OC1CCN(N(C)C)C(=O)C1Cl + hydrogen chloride, Cl: -25.3 | -24.7
- CC(=O)OC1CCN(N(C)C)C(=O)C1 + chlorine, ClCl → CC(=O)OC1CCN(N(C)CCl)C(=O)C1 + hydrogen chloride, Cl: -30.2 | -29.3
- CC(=O)OC1CCN(N(C)C)C(=O)C1 + water, O → acetic acid, CC(=O)O + CN(C)N1CCC(O)CC1=O: 3.8 | 2.2
- CC(=O)OC1CCN(N(C)C)C(=O)C1 + methane, C → ethane, CC + CN(C)N1CCC(OC=O)CC1=O: 10.4 | 10.1
- CC(=O)Nc1c(CN)cccc1C(N)=O + chlorine, ClCl → NCc1cccc(C(N)=O)c1NC(=O)CCl + hydrogen chloride, Cl: -25.3 | -24.1
- CC(=O)Nc1c(CN)cccc1C(N)=O + chlorine, ClCl → CC(=O)Nc1c(CN)cc(Cl)cc1C(N)=O + hydrogen chloride, Cl: -28.9 | -28.4
- CC(=O)Nc1c(CN)cccc1C(N)=O + chlorine, ClCl → CC(=O)Nc1c(CN)ccc(Cl)c1C(N)=O + hydrogen chloride, Cl: -26.7 | -26.2
- CC(=O)Nc1c(CN)cccc1C(N)=O + nitric acid, O[N+](=O)[O-] → CC(=O)Nc1c(C(N)=O)ccc([N+](=O)[O-])c1CN + water, O: -25.5 | -23.9
- ClC12CCC1COC2 + chlorine, ClCl → ClC12CCC1(Cl)COC2 + hydrogen chloride, Cl: -30.4 | -29.7
- ClC12CCC1COC2 + water, O → OC12CCC1COC2 + hydrogen chloride, Cl: 4.7 | 5.3
- ClC12CCC1COC2 + chlorine, ClCl → ClC1CC2(Cl)COCC12 + hydrogen chloride, Cl: -30.3 | -29.7
- ClC12CCC1COC2 → C1=C2COCC2C1 + hydrogen chloride, Cl: 34.3 | 23.4
- CCC(C)CCCO + chlorine, ClCl → CCC(C)C(Cl)CCO + hydrogen chloride, Cl: -32.0 | -30.6
- CCC(C)CCCO → C=CCC(C)CC + water, O: 7.5 | -3.5
- CCC(C)CCCO → CCC(C)CCC=O + hydrogen, [H][H]: 16.1 | 7.5
- CCC(C)CCCO + methane, C → ethane, CC + CC(C)CCCO: 2.1 | 1.4